Reaction energies (computed, isolated molecules, 298.15 K, ±0.8 kcal/mol):

| reaction | type | ΔH (kcal/mol) |
| --- | --- | --- |
| CC(CC(=O)O)OC(=O)CN(C)C + chlorine, ClCl → CC(OC(=O)CN(C)C)C(Cl)C(=O)O + hydrogen chloride, Cl | chlorination of a saturated carbon | -24.7 |
| CC(CC(=O)O)OC(=O)CN(C)C + methylamine, CN → CNC(=O)CC(C)OC(=O)CN(C)C + water, O | condensation of the acid with methylamine | -8.3 |
| CC(CC(=O)O)OC(=O)CN(C)C + water, O → CC(O)CC(=O)O + CN(C)CC(=O)O | hydrolysis of the C(=O)-O bond | 0.3 |
| CC(CC(=O)O)OC(=O)CN(C)C + methanol, CO → COC(=O)CC(C)OC(=O)CN(C)C + water, O | esterification with methanol | -5.1 |
| CC(CC(F)(F)F)OC(=O)Cc1ccc(Cl)cc1 + chlorine, ClCl → CC(CC(F)(F)F)OC(=O)Cc1ccc(Cl)c(Cl)c1 + hydrogen chloride, Cl | chlorination of the aromatic ring | -27.1 |
| CC(CC(F)(F)F)OC(=O)Cc1ccc(Cl)cc1 + methane, C → CC(CC(F)(F)F)OC=O + CCc1ccc(Cl)cc1 | exchange of groups with methane | 9.2 |
| CC(CC(F)(F)F)OC(=O)Cc1ccc(Cl)cc1 + chlorine, ClCl → CC(OC(=O)Cc1ccc(Cl)cc1)C(Cl)C(F)(F)F + hydrogen chloride, Cl | chlorination of a saturated carbon | -24.1 |
| CC(CC(F)(F)F)OC(=O)Cc1ccc(Cl)cc1 + nitric acid, O[N+](=O)[O-] → CC(CC(F)(F)F)OC(=O)Cc1ccc(Cl)c([N+](=O)[O-])c1 + water, O | nitration of the aromatic ring with nitric acid | -23.4 |
| CC(CC(N)=O)OC(=O)CCC(=O)O + water, O → CC(CC(=O)O)OC(=O)CCC(=O)O + ammonia, N | hydrolysis of the C(=O)-N bond | 3.1 |
| CC(CC(N)=O)OC(=O)CCC(=O)O + methanol, CO → COC(=O)CCC(=O)OC(C)CC(N)=O + water, O | esterification with methanol | -5.8 |
| CC(CC(N)=O)OC(=O)CCC(=O)O + methane, C → acetic acid, CC(=O)O + CCC(=O)OC(C)CC(N)=O | exchange of groups with methane | 4.6 |
| CC(CC1CC1)OC(=O)CP(C)C + water, O → CC(O)CC1CC1 + CP(C)CC(=O)O | hydrolysis of the C(=O)-O bond | 3.8 |
| CC(CC1CC1)OC(=O)CP(C)C + chlorine, ClCl → CP(C)CC(=O)OC(C)(Cl)CC1CC1 + hydrogen chloride, Cl | chlorination of a saturated carbon | -27.9 |
| CC(CC1CC1)OC(=O)CP(C)C + methane, C → ethane, CC + CP(C)CC(=O)OCCC1CC1 | exchange of groups with methane | 6.4 |
| CC(CC1CC1)OC(=O)CP(C)C + hydrogen, [H][H] → CCCCC(C)OC(=O)CP(C)C | opening of the three-membered ring with hydrogen | -35.9 |
| CC(CC1CCC1)OC(=O)CB(O)O + hydrogen, [H][H] → CCCCCC(C)OC(=O)CB(O)O | opening of the four-membered ring with hydrogen | -31.5 |
| CC(CC1CCC1)OC(=O)CB(O)O + chlorine, ClCl → CC(CC1CCC1)OC(=O)C(Cl)B(O)O + hydrogen chloride, Cl | chlorination of a saturated carbon | -21.5 |
| CC(CC1CCC1)OC(=O)CB(O)O + chlorine, ClCl → CC(CC1(Cl)CCC1)OC(=O)CB(O)O + hydrogen chloride, Cl | chlorination of a saturated carbon | -32.2 |
| CC(CC1CCC1)OC(=O)CB(O)O + hydrogen, [H][H] → CCC(C)CC(C)OC(=O)CB(O)O | opening of the four-membered ring with hydrogen | -34.5 |
| CC(CC1CCC1)OC(=O)CC=O + methane, C → CC(=O)OC(C)CC1CCC1 + acetaldehyde, CC=O | exchange of groups with methane | -0.4 |
| CC(CC1CCC1)OC(=O)CC=O + hydroxylamine, NO → CC(CC1CCC1)OC(=O)CC=NO + water, O | oxime formation | -13.8 |
| CC(CC1CCC1)OC(=O)CC=O + hydrogen, [H][H] → CCC(C)CC(C)OC(=O)CC=O | opening of the four-membered ring with hydrogen | -33.1 |
| CC(CC1CCC1)OC(=O)CC=O + chlorine, ClCl → O=CCC(=O)OC(CCl)CC1CCC1 + hydrogen chloride, Cl | chlorination of a saturated carbon | -26.8 |
| CC(CCC#N)OC(=O)CS + water, O → CC(O)CCC#N + O=C(O)CS | hydrolysis of the C(=O)-O bond | 4.0 |
| CC(CCC#N)OC(=O)CS + methane, C → ethane, CC + N#CCCCOC(=O)CS | exchange of groups with methane | 6.9 |
| CC(CCC#N)OC(=O)CS + water, O → CC(CCC(N)=O)OC(=O)CS | addition of water to the C≡N bond | -18.0 |
| CC(CCC#N)OC(=O)CS + chlorine, ClCl → N#CCCC(CCl)OC(=O)CS + hydrogen chloride, Cl | chlorination of a saturated carbon | -26.3 |
| CC(CCCO)OC(=O)COC(F)(F)F + chlorine, ClCl → CC(Cl)(CCCO)OC(=O)COC(F)(F)F + hydrogen chloride, Cl | chlorination of a saturated carbon | -28.1 |
| CC(CCCO)OC(=O)COC(F)(F)F + chlorine, ClCl → CC(CC(Cl)CO)OC(=O)COC(F)(F)F + hydrogen chloride, Cl | chlorination of a saturated carbon | -30.5 |
| CC(CCCO)OC(=O)COC(F)(F)F + water, O → CC(O)CCCO + O=C(O)COC(F)(F)F | hydrolysis of the C(=O)-O bond | 4.3 |
| CC(CCCO)OC(=O)COC(F)(F)F + methane, C → CC(C)OC(=O)COC(F)(F)F + 1-propanol, CCCO | exchange of groups with methane | 3.3 |